Electron affinities of radicals, computed (isolated molecules, 298.15 K, machine-learned potential, ±0.02 eV)

{"radical": "COCCC(C[NH])N(C)C", "anion": "COCCC(C[NH-])N(C)C", "electron_affinity_ev": 0.925}
{"radical": "COC(=O)[C]1CC(C(N)=O)CO1", "anion": "COC(=O)[C-]1CC(C(N)=O)CO1", "electron_affinity_ev": 1.516}
{"radical": "COC(=O)C1C[C](C(N)=O)CO1", "anion": "COC(=O)C1C[C-](C(N)=O)CO1", "electron_affinity_ev": 1.738}
{"radical": "COC(=O)C1CC(C([NH])=O)CO1", "anion": "COC(=O)C1CC(C([NH-])=O)CO1", "electron_affinity_ev": 3.173}
{"radical": "[O]OCC=Cc1ccccc1", "anion": "[O-]OCC=Cc1ccccc1", "electron_affinity_ev": 1.485}
{"radical": "COC(=O)[CH]NS(=O)(=O)c1cccc(CO)c1", "anion": "COC(=O)[CH-]NS(=O)(=O)c1cccc(CO)c1", "electron_affinity_ev": 2.497}
{"radical": "COC(=O)C[N]S(=O)(=O)c1cccc(CO)c1", "anion": "COC(=O)C[N-]S(=O)(=O)c1cccc(CO)c1", "electron_affinity_ev": 3.684}
{"radical": "COC(=O)CNS(=O)(=O)c1cccc(C[O])c1", "anion": "COC(=O)CNS(=O)(=O)c1cccc(C[O-])c1", "electron_affinity_ev": 2.814}
{"radical": "CC(CC=N[O])c1c[nH]cn1", "anion": "CC(CC=N[O-])c1c[nH]cn1", "electron_affinity_ev": 1.562}
{"radical": "CC(CC=NO)C1=C[N]C=N1", "anion": "CC(CC=NO)c1c[n-]cn1", "electron_affinity_ev": 2.750}
{"radical": "CN(C)c1cccc(C([O])=O)n1", "anion": "CN(C)c1cccc(C(=O)[O-])n1", "electron_affinity_ev": 3.429}
{"radical": "C[C](C)C(=O)CC1CC1", "anion": "C[C-](C)C(=O)CC1CC1", "electron_affinity_ev": 1.518}
{"radical": "CC(C)C(=O)[CH]C1CC1", "anion": "CC(C)C(=O)[CH-]C1CC1", "electron_affinity_ev": 1.673}